Calculated isomers (gas phase, 298.15 K, ±0.3 kcal/mol)

C10H16BF3O4

| isomer | relative enthalpy (kcal/mol) |
| --- | --- |
| CC(=O)[C@H]1CC[C@@]1(C)B(OCCO)OC(F)(F)F | 0.0 |
| CC(=O)[C@H]1CC[C@]1(C)B(OCCO)OC(F)(F)F | 6.4 |

C19H20FN

| isomer | relative enthalpy (kcal/mol) |
| --- | --- |
| CN[C@H]1CC[C@@H](C)[C@]1(F)C#Cc1cccc2ccccc12 | 0.0 |
| CN[C@H]1CC[C@H](C)[C@@]1(F)C#Cc1cccc2ccccc12 | 0.1 |
| CN[C@H]1CC[C@@H](C)[C@@]1(F)C#Cc1cccc2ccccc12 | 0.4 |
| CN[C@H]1CC[C@H](C)[C@]1(F)C#Cc1cccc2ccccc12 | 1.0 |

C7H11NO

| isomer | relative enthalpy (kcal/mol) |
| --- | --- |
| C#CC/C(O)=C/N(C)C | 0.0 |
| C#CC/C(O)=C\N(C)C | 4.8 |